**Bonds broken and formed (calculated, gas phase, 298.15 K, bond dissociation enthalpies in kJ/mol, ±2 kJ/mol)**

CS(=O)(=O)C(=S)CCC#N + [H][H] (hydrogen) -> CC(=S)S(C)(=O)=O + CC#N (acetonitrile)
Broken: C-C in CS(=O)(=O)C(=S)CCC#N 265, H-H in [H][H] (hydrogen) 435
Formed: C-H in CC(=S)S(C)(=O)=O 351, C-H in CC#N (acetonitrile) 403
ΔH = 700 - 754 = -54 kJ/mol